Proton affinities (calculated, gas phase, 298.15 K, ±1.8 kJ/mol)

N#CCN=C=N

ion formed,atom,proton affinity (kJ/mol)
N#CCN=C=[NH2+],N,814
N#CC[NH+]=C=N,N,798
N=C=NCC#[NH+],N,770

N#Cc1ccc(CN=C=N)cc1

ion formed,atom,proton affinity (kJ/mol)
N#Cc1ccc(CN=C=[NH2+])cc1,N,860
N#Cc1ccc(C[NH+]=C=N)cc1,N,842
N=C=NCc1ccc(C#[NH+])cc1,N,823

N=C=NCB(O)O

ion formed,atom,proton affinity (kJ/mol)
[NH2+]=C=NCB(O)O,N,892
N=C=[NH+]CB(O)O,N,868
N=C=NCB(O)[OH2+],O,738

N=C=NCC(=O)O

ion formed,atom,proton affinity (kJ/mol)
[NH2+]=C=NCC(=O)O,N,865
N=C=[NH+]CC(=O)O,N,845
N=C=NCC(O)=[OH+],O,817

N=C=NCC(F)(F)F

ion formed,atom,proton affinity (kJ/mol)
[NH2+]=C=NCC(F)(F)F,N,833
N=C=[NH+]CC(F)(F)F,N,812

N=C=NCC(F)F

ion formed,atom,proton affinity (kJ/mol)
[NH2+]=C=NCC(F)F,N,852
N=C=[NH+]CC(F)F,N,831

N=C=NCC(N)=O

ion formed,atom,proton affinity (kJ/mol)
NC(=O)CN=C=[NH2+],N,885
N=C=NCC(N)=[OH+],O,879
N=C=[NH+]CC(N)=O,N,864

N=C=NCC1CO1

ion formed,atom,proton affinity (kJ/mol)
[NH2+]=C=NCC1CO1,N,873
N=C=[NH+]CC1CO1,N,858
N=C=NCC1C[OH+]1,O,832

N=C=NCC=O

ion formed,atom,proton affinity (kJ/mol)
[NH2+]=C=NCC=O,N,866
N=C=[NH+]CC=O,N,843
N=C=NCC=[OH+],O,805

N=C=NCCC(=O)O

ion formed,atom,proton affinity (kJ/mol)
[NH2+]=C=NCCC(=O)O,N,883
N=C=[NH+]CCC(=O)O,N,875
N=C=NCCC(O)=[OH+],O,841

N=C=NCCCl

ion formed,atom,proton affinity (kJ/mol)
[NH2+]=C=NCCCl,N,866
N=C=[NH+]CCCl,N,846

N=C=NCCF

ion formed,atom,proton affinity (kJ/mol)
[NH2+]=C=NCCF,N,864
N=C=[NH+]CCF,N,846